A relaxed molecule, computed positions (Å). Atoms in the order of the SMILES, hydrogens last

C=C(CO/C=C/c1ccc(OC)cc1)SC:

Angles: C1–C2–C3 123°, C1–C2–S15 120°, C3–C2–S15 116°, C2–C3–O4 114°, C3–O4–C5 117°, O4–C5–C6 128°, C5–C6–C7 123°, C6–C7–C8 120°, C6–C7–C14 123°, C8–C7–C14 118°, C7–C8–C9 122°, C8–C9–C10 119°, C9–C10–O11 125°, C9–C10–C13 120°, O11–C10–C13 116°, C10–O11–C12 117°, C10–C13–C14 120°, C7–C14–C13 121°, C2–S15–C16 102°

C5=C6 E: O4 and C7 on opposite sides

C1: at (2.171, -1.563, -2.428)
C2: at (1.190, -2.434, -2.191)
C3: at (0.934, -3.049, -0.838)
O4: at (1.715, -2.493, 0.200)
C5: at (1.284, -1.317, 0.732)
C6: at (0.267, -0.556, 0.312)
C7: at (-0.140, 0.687, 0.976)
C8: at (-0.838, 1.652, 0.256)
C9: at (-1.226, 2.863, 0.828)
C10: at (-0.913, 3.121, 2.158)
O11: at (-1.238, 4.264, 2.822)
C12: at (-1.941, 5.247, 2.088)
C13: at (-0.230, 2.158, 2.903)
C14: at (0.142, 0.961, 2.323)
S15: at (0.027, -2.820, -3.459)
C16: at (-0.087, -4.617, -3.313)
H17: at (2.328, -1.161, -3.418)
H18: at (2.810, -1.228, -1.623)
H19: at (1.201, -4.104, -0.859)
H20: at (-0.129, -2.972, -0.593)
H21: at (1.898, -1.048, 1.579)
H22: at (-0.272, -0.817, -0.590)
H23: at (-1.080, 1.464, -0.782)
H24: at (-1.763, 3.582, 0.229)
H25: at (-2.111, 6.069, 2.775)
H26: at (-1.356, 5.599, 1.237)
H27: at (-2.900, 4.865, 1.734)
H28: at (-0.015, 2.365, 3.942)
H29: at (0.642, 0.219, 2.930)
H30: at (-0.747, -4.939, -4.114)
H31: at (0.889, -5.076, -3.450)
H32: at (-0.518, -4.922, -2.363)